A relaxed molecule, calculated positions (Å). Atoms in the order of the SMILES, hydrogens last

**C=C/C(=C/C1CC1)C1CC1**

24
C=C/C(=C/C1CC1)C1CC1
C -0.034 3.310 -0.398
C 0.691 2.185 -0.348
C 0.187 0.862 0.021
C 1.065 -0.155 0.123
C 0.792 -1.525 0.576
C 1.432 -2.677 -0.169
C 1.925 -2.309 1.194
C -1.268 0.713 0.305
C -2.258 0.958 -0.806
C -2.051 -0.431 -0.279
H 0.427 4.251 -0.661
H -1.092 3.313 -0.180
H 1.751 2.236 -0.573
H 2.103 0.050 -0.133
H -0.189 -1.709 0.984
H 2.054 -2.426 -1.015
H 0.855 -3.582 -0.277
H 1.686 -2.964 2.018
H 2.882 -1.813 1.268
H -1.584 1.054 1.284
H -3.179 1.467 -0.565
H -1.846 1.187 -1.778
H -2.834 -0.870 0.322
H -1.515 -1.124 -0.909